Bond strengths of O=CCCC1CC1, computed (gas phase, 298.15 K, ±0.4 kcal/mol)

bond	radicals formed	bond dissociation enthalpy (kcal/mol)
C-C	formyl radical, [CH]=O + [CH2]CC1CC1	83.9
C-C	[CH2]C=O + [CH2]C1CC1	80.1
C-C	[CH2]CC=O + [CH]1CC1	98.4
C-H	O=[C]CCC1CC1 + hydrogen atom, [H]	89.2
C-H	O=C[CH]CC1CC1 + hydrogen atom, [H]	90.6
C-H	O=CC[CH]C1CC1 + hydrogen atom, [H]	97.2
C-H	O=CCC[C]1CC1 + hydrogen atom, [H]	106.2
C-H	O=CCCC1[CH]C1 + hydrogen atom, [H]	108.8